Bird cut from lithium fluoride, Li16F16, calculated:

Root-mean-square spreads of the atoms along three axes (Å): as cut 3.8 × 2.2 × 1.0, relaxed 3.5 × 1.4 × 1.3

Energy released: 24.1 eV, ±2%


Boat cut from silver, Ag24:

Root-mean-square spreads of the atoms along three axes (Å): as cut 3.9 × 2.8 × 1.3, relaxed 2.5 × 2.0 × 1.6

Energy released: 11.0 eV, error not measured

As cut (Å):
Ag -6.09 -0.00 2.05
Ag -4.02 -2.03 2.03
Ag -4.05 -0.02 -0.02
Ag -4.05 2.02 2.01
Ag -2.03 -0.00 2.02
Ag -2.08 2.06 0.01
Ag 0.02 -2.06 2.04
Ag 0.06 0.04 -0.04
Ag -0.01 0.01 4.05
Ag 0.01 -0.03 8.12
Ag -0.04 2.03 2.00
Ag 2.03 -0.00 2.02
Ag 2.03 -0.03 6.07
Ag 2.03 -0.04 10.15
Ag 2.05 2.02 0.03
Ag 4.08 -2.05 2.05
Ag 4.03 -0.01 0.01
Ag 4.07 -0.00 8.10
Ag 4.04 2.05 2.01
Ag 6.12 0.00 2.05
Ag 6.08 0.00 6.05
Ag 6.14 2.03 0.02
Ag 8.09 -2.03 2.08
Ag 8.12 2.02 2.04

Relaxed (Å):
Ag -2.73 -0.71 2.20
Ag -0.43 -1.34 0.98
Ag -2.41 -0.15 -0.49
Ag -0.91 0.62 3.71
Ag -0.66 -2.12 3.71
Ag -0.77 1.43 1.10
Ag 1.22 -3.19 2.09
Ag 0.28 0.22 -1.17
Ag 0.15 -0.64 5.89
Ag 0.22 2.19 5.66
Ag 1.07 2.34 2.95
Ag 1.79 -0.41 2.64
Ag 2.44 0.65 5.20
Ag 0.35 4.57 4.32
Ag 2.08 1.38 0.57
Ag 3.81 -2.53 2.10
Ag 2.21 -1.42 0.06
Ag 2.73 3.38 4.93
Ag 3.78 1.91 2.80
Ag 4.44 -0.64 3.93
Ag 5.03 1.79 5.21
Ag 4.46 -0.05 1.06
Ag 2.08 -2.23 4.62
Ag 6.38 0.94 2.89


Dumbbell cut from silver chloride, Ag19Cl19:

Root-mean-square spreads of the atoms along three axes (Å): as cut 5.9 × 2.0 × 1.8, relaxed 4.2 × 2.0 × 1.8

Energy released: 11.9 eV, ±2%

As cut (Å):
Ag -8.07 0.00 -2.73
Cl -8.06 -0.01 -0.02
Ag -8.08 0.04 2.69
Cl -8.11 2.69 -2.68
Ag -8.08 2.69 0.00
Cl -8.10 2.67 2.67
Cl -5.38 -2.69 0.01
Cl -5.37 0.01 -2.68
Ag -5.36 -0.01 0.02
Cl -5.35 0.00 2.69
Ag -5.37 2.68 -2.71
Cl -5.40 2.72 0.01
Ag -5.38 2.67 2.71
Ag -2.70 0.01 -2.71
Cl -2.68 0.00 0.01
Cl -2.72 2.67 -2.68
Ag -2.73 2.69 -0.03
Ag -0.03 0.01 -0.03
Cl 0.01 2.72 0.01
Ag 2.73 -0.02 -2.68
Cl 2.68 0.01 0.04
Cl 2.70 2.71 -2.69
Ag 2.68 2.68 0.01
Ag 5.37 -2.74 -2.71
Cl 5.39 -2.72 0.03
Cl 5.41 0.01 -2.70
Ag 5.39 0.02 0.00
Cl 5.40 0.01 2.72
Ag 5.34 2.71 -2.70
Cl 5.40 2.71 0.01
Ag 5.36 2.67 2.71
Ag 8.12 -2.71 0.00
Ag 8.10 0.04 -2.72
Cl 8.07 0.01 0.01
Ag 8.09 0.01 2.70
Cl 8.10 2.69 -2.70
Ag 8.10 2.71 -0.01
Cl 8.06 2.69 2.69

Relaxed (Å):
Ag -4.53 0.66 -1.47
Cl -6.87 0.41 -0.34
Ag -5.59 -0.20 1.63
Cl -4.49 3.32 -1.20
Ag -6.25 2.58 0.69
Cl -5.78 4.18 2.47
Cl -3.34 -1.10 0.26
Cl -2.69 0.49 -3.23
Ag -2.50 0.58 1.90
Cl -4.50 -0.15 3.82
Ag -1.73 2.30 -2.01
Cl -1.99 2.84 2.93
Ag -5.00 2.12 3.33
Ag -1.24 -0.76 -1.20
Cl 0.04 0.44 0.76
Cl -0.75 4.01 -0.69
Ag -3.13 3.36 0.81
Ag 0.21 3.09 1.80
Cl 2.47 3.79 1.21
Ag 0.48 0.35 -3.40
Cl 0.08 -1.97 -2.98
Cl 1.27 2.57 -3.74
Ag 1.42 2.55 -1.02
Ag 2.60 -1.87 -2.35
Cl 2.59 -3.11 -0.12
Cl 4.05 -1.25 -4.28
Ag 2.23 -0.77 1.00
Cl 4.33 -0.48 2.44
Ag 3.35 1.20 -3.94
Cl 3.31 0.73 -1.09
Ag 3.71 1.79 1.76
Ag 4.81 -2.31 -0.39
Ag 5.75 -0.29 -2.61
Cl 7.03 -1.55 -0.84
Ag 6.12 0.24 0.67
Cl 5.81 2.09 -3.66
Ag 5.90 2.48 -1.32
Cl 6.31 2.71 0.99


Heart cut from copper, Cu34, heated, 1.5 ps at each temperature:

temperature (K)  bonds left from before heating  pieces  outcome
300              100%                            1       bends but holds
700              98%                             1       bends but holds
1100             89%                             1       bends but holds
1600             77%                             1       rearranges
2200             53%                             1       loses its order

Relaxed (Å):
Cu -2.61 -2.01 5.80
Cu -2.05 -1.96 8.35
Cu -3.85 -0.09 4.86
Cu -2.59 0.20 7.04
Cu -0.97 -3.99 9.13
Cu -2.41 -1.48 3.33
Cu -0.67 -3.49 6.81
Cu -1.76 0.90 2.52
Cu -1.54 0.18 4.80
Cu -0.69 0.16 8.75
Cu -0.17 1.40 6.47
Cu -0.09 -0.80 2.81
Cu -0.49 -2.43 4.62
Cu 0.47 -2.13 8.66
Cu 0.57 1.07 1.54
Cu 0.21 1.67 3.92
Cu -0.59 -1.04 6.75
Cu 1.18 -4.23 5.10
Cu 1.96 -1.04 1.46
Cu 1.73 -2.23 3.65
Cu 1.53 -2.29 6.37
Cu 2.31 0.49 3.25
Cu 0.86 -0.34 5.06
Cu 1.57 -0.00 7.50
Cu 2.70 -4.05 7.29
Cu 3.94 -1.37 3.04
Cu 3.51 -3.26 4.94
Cu 2.84 -1.77 8.52
Cu 3.16 -0.85 5.26
Cu 2.29 1.47 5.61
Cu 5.43 -1.35 5.02
Cu 4.44 -2.35 6.94
Cu 4.48 0.87 4.43
Cu 4.07 0.11 7.17


Mushroom cut from silver, Ag26:

Root-mean-square spreads of the atoms along three axes (Å): as cut 3.9 × 2.1 × 1.7, relaxed 2.8 × 1.9 × 1.6

Energy released: 7.0 eV, error not measured

As cut (Å):
Ag (-2.05, -2.05, 12.17); Ag (-2.04, 0.02, 10.14); Ag (-2.03, 2.05, 12.16); Ag (-2.03, 4.07, 10.12); Ag (-0.03, -2.04, 10.18); Ag (-0.02, 0.00, 0.05); Ag (-0.01, -0.02, 4.05); Ag (-0.00, -0.01, 8.10); Ag (-0.03, 0.01, 12.17); Ag (0.01, 2.03, 2.02); Ag (0.02, 2.04, 6.07); Ag (-0.00, 2.02, 10.17); Ag (-0.00, 4.05, 12.14); Ag (2.02, -4.06, 10.15); Ag (2.03, -2.05, 12.18); Ag (2.03, -0.01, 2.05); Ag (2.04, 0.03, 6.09); Ag (2.03, 0.01, 10.15); Ag (2.03, 2.01, 0.02); Ag (2.04, 1.99, 4.05); Ag (2.06, 2.02, 8.10); Ag (2.07, 2.04, 12.19); Ag (2.05, 4.07, 10.11); Ag (4.03, -2.05, 10.14); Ag (4.06, -0.02, 12.18); Ag (4.03, 2.05, 10.13)

Relaxed (Å):
Ag -2.15 -0.57 11.91
Ag -2.04 0.28 9.24
Ag -0.86 1.81 11.31
Ag -2.02 3.05 9.08
Ag -0.52 -1.84 10.12
Ag 0.93 1.08 2.59
Ag 0.11 0.07 4.98
Ag -0.02 -0.72 7.61
Ag 0.57 -0.29 12.25
Ag -0.72 2.56 4.27
Ag -1.47 1.56 6.72
Ag 0.37 1.76 8.81
Ag 0.41 4.07 10.22
Ag 1.51 -2.84 8.44
Ag 1.85 -2.61 11.37
Ag 2.69 0.94 4.69
Ag 2.14 -1.51 6.04
Ag 1.85 -0.41 9.76
Ag 1.91 3.40 3.80
Ag 1.10 2.83 6.32
Ag 2.63 0.83 7.41
Ag 1.96 2.02 11.23
Ag 2.67 3.28 8.77
Ag 3.92 -1.43 8.28
Ag 3.33 -0.22 12.10
Ag 4.16 1.10 9.76


Stool cut from lithium fluoride, Li17F17:

Root-mean-square spreads of the atoms along three axes (Å): as cut 2.5 × 2.3 × 2.2, relaxed 2.6 × 1.8 × 1.4

Energy released: 15.6 eV, ±2%

As cut (Å):
F -1.94 -1.94 -5.90
Li -1.96 -1.93 -3.93
F -1.96 -1.97 -1.92
Li -1.94 -1.96 -0.04
F -1.97 -1.95 1.95
Li -1.96 -0.04 1.94
Li -1.96 2.00 -3.91
F -1.95 1.96 -1.96
Li -1.95 1.96 0.00
F -1.96 1.96 1.96
F -1.92 3.92 -3.93
Li -1.94 3.92 -1.98
F -1.95 3.94 0.01
Li -0.01 -1.95 1.93
F 0.02 0.01 1.94
Li -0.02 1.97 1.97
Li 1.94 -1.95 -3.91
F 1.96 -1.95 -1.95
Li 1.95 -1.98 0.05
F 1.97 -1.96 1.97
Li 1.97 -0.01 1.97
Li 1.95 1.96 -3.94
F 1.96 1.94 -1.94
Li 1.94 1.95 0.01
F 1.96 1.97 1.94
F 1.93 3.90 -3.93
Li 1.95 3.94 -1.95
F 1.97 3.93 0.00
F 3.94 -1.97 -3.93
Li 3.90 -1.97 -1.97
F 3.94 -1.94 0.03
Li 3.92 3.95 -3.93
F 3.89 3.92 -1.96
Li 3.90 3.93 0.02

Relaxed (Å):
F (-0.25, -0.63, -4.28); Li (-0.35, -1.10, -2.46); F (-0.74, -2.51, -1.51); Li (-1.24, -2.93, 0.01); F (-1.22, -2.58, 1.70); Li (-1.65, -0.90, 2.29); Li (-1.27, 0.75, -3.89); F (-1.48, 0.40, -2.10); Li (-2.30, 0.80, -0.58); F (-2.12, 0.36, 1.16); F (-0.76, 2.44, -3.77); Li (-0.76, 2.28, -1.93); F (-1.71, 2.50, -0.42); Li (0.41, -2.09, 2.28); F (-0.12, -0.63, 3.19); Li (-1.17, 1.95, 1.17); Li (1.42, -0.23, -4.01); F (1.56, -0.54, -2.20); Li (2.00, -0.69, -0.43); F (1.50, -1.25, 1.17); Li (1.00, 0.26, 2.11); Li (0.96, 2.86, -3.75); F (1.09, 2.52, -1.73); Li (1.63, 2.42, 0.12); F (0.57, 1.82, 1.44); F (2.34, 4.06, -3.66); Li (2.54, 3.82, -1.87); F (2.97, 3.65, -0.12); F (2.17, 1.38, -4.11); Li (2.38, 1.16, -2.13); F (2.83, 0.92, -0.26); Li (3.42, 2.68, -3.95); F (3.95, 2.32, -2.29); Li (4.01, 2.27, -0.51)